Conformers, calculated (isolated molecules, atoms numbered as in the SMILES, hydrogens last, ±0.4 kJ/mol)

C#CCC(=O)C(=O)S(C)(=O)=O:

| conformer | shape | relative energy (kJ/mol) |
| --- | --- | --- |
| 1 | C2-C3-C4-O5 -117°; C3-C4-C6-O7 21°; C4-C6-S8-C9 171° | 0.00 |
| 2 | C2-C3-C4-O5 -3°; C3-C4-C6-O7 -171°; C4-C6-S8-C9 177° | 1.84 |
| 3 | C2-C3-C4-O5 120°; C3-C4-C6-O7 134°; C4-C6-S8-C9 -162° | 2.77 |
| 4 | C2-C3-C4-O5 -4°; C3-C4-C6-O7 -37°; C4-C6-S8-C9 65° | 3.72 |

C#CCC(=O)C(=O)[N+](=O)[O-]:

| conformer | shape | relative energy (kJ/mol) |
| --- | --- | --- |
| 1 | C2-C3-C4-O5 162°; C3-C4-C6-O7 116°; C4-C6-N8-O9 -10° | 0.00 |
| 2 | C2-C3-C4-O5 1°; C3-C4-C6-O7 4°; C4-C6-N8-O9 86° | 3.75 |

C#CCC(=O)C(=O)c1ccc(OC)cc1:

| conformer | shape | relative energy (kJ/mol) |
| --- | --- | --- |
| 1 | C2-C3-C4-O5 120°; C3-C4-C6-O7 -43°; C4-C6-C8-C9 174°; C10-C11-O12-C13 -180° | 0.00 |
| 2 | C2-C3-C4-O5 120°; C3-C4-C6-O7 -43°; C4-C6-C8-C9 175°; C10-C11-O12-C13 1° | 0.76 |
| 3 | C2-C3-C4-O5 -3°; C3-C4-C6-O7 34°; C4-C6-C8-C9 -174°; C10-C11-O12-C13 -180° | 1.99 |
| 4 | C2-C3-C4-O5 -5°; C3-C4-C6-O7 34°; C4-C6-C8-C9 -177°; C10-C11-O12-C13 -1° | 2.90 |

C#CCC(=O)C(=O)c1ccccc1:

| conformer | shape | relative energy (kJ/mol) |
| --- | --- | --- |
| 1 | C2-C3-C4-O5 -120°; C3-C4-C6-O7 43°; C4-C6-C8-C9 -172° | 0.00 |
| 2 | C2-C3-C4-O5 5°; C3-C4-C6-O7 -30°; C4-C6-C8-C9 170° | 2.49 |

C#CCC(=O)C(=O)c1cccs1:

| conformer | shape | relative energy (kJ/mol) |
| --- | --- | --- |
| 1 | C2-C3-C4-O5 115°; C3-C4-C6-O7 -32°; C4-C6-C8-C9 -3° | 0.00 |
| 2 | C2-C3-C4-O5 0°; C3-C4-C6-O7 0°; C4-C6-C8-C9 0° | 0.08 |
| 3 | C2-C3-C4-O5 -1°; C3-C4-C6-O7 14°; C4-C6-C8-C9 2° | 0.18 |
| 4 | C2-C3-C4-O5 -109°; C3-C4-C6-O7 19°; C4-C6-C8-C9 178° | 1.94 |

C=C(C)C(=O)C(=O)C(=O)OC:

| conformer | shape | relative energy (kJ/mol) |
| --- | --- | --- |
| 1 | C1-C2-C4-O5 -176°; C2-C4-C6-O7 50°; C4-C6-C8-O9 45°; C6-C8-O10-C11 -177° | 0.00 |
| 2 | C1-C2-C4-O5 175°; C2-C4-C6-O7 -47°; C4-C6-C8-O9 134°; C6-C8-O10-C11 -179° | 2.54 |
| 3 | C1-C2-C4-O5 -9°; C2-C4-C6-O7 -49°; C4-C6-C8-O9 -45°; C6-C8-O10-C11 177° | 8.58 |